# Electron affinities of radicals, calculated (isolated molecules, 298.15 K, machine-learned potential, ±0.6 kcal/mol)

radical                         anion                            electron affinity (kcal/mol)
[CH2]C(=O)NC1CCC(Cc2ccccc2)CC1  [CH2-]C(=O)NC1CCC(Cc2ccccc2)CC1  36.7
[S]C=Cc1cccs1                   [S-]C=Cc1cccs1                   54.0
CC(=O)[N]C1CCC(Cc2ccccc2)CC1    CC(=O)[N-]C1CCC(Cc2ccccc2)CC1    63.6
N#Cc1ccc2c(c1)[N]C=C2c1ccccc1   N#Cc1ccc2c(-c3ccccc3)c[n-]c2c1   71.7